Proton affinities of O=C(NCO)c1nnns1 (calculated, gas phase, 298.15 K, ±2 kJ/mol)

ion formed: atom, proton affinity (kJ/mol)
- OCNC(=[OH+])c1nnns1: O, 826
- O=C(NCO)c1[nH+]nns1: N, 823
- O=C(NCO)c1n[nH+]ns1: N, 815
- O=C(NCO)c1nn[nH+]s1: N, 787